Computed conformers (gas phase, atoms numbered as in the SMILES, hydrogens last, ±0.004 eV)

C=C/C=C(\C(C)=O)C(=O)OC(C)=O

{"conformer": "1", "shape": "C1-C2-C3-C4 179°; C3-C4-C5-C6 -138°; C3-C4-C8-O9 -174°; C4-C8-O10-C11 -165°; C8-O10-C11-C12 37°", "delta_e_ev": 0.000}
{"conformer": "2", "shape": "C1-C2-C3-C4 -180°; C3-C4-C5-C6 138°; C3-C4-C8-O9 177°; C4-C8-O10-C11 -145°; C8-O10-C11-C12 -156°", "delta_e_ev": 0.006}
{"conformer": "3", "shape": "C1-C2-C3-C4 180°; C3-C4-C5-C6 142°; C3-C4-C8-O9 169°; C4-C8-O10-C11 -173°; C8-O10-C11-C12 37°", "delta_e_ev": 0.015}
{"conformer": "4", "shape": "C1-C2-C3-C4 178°; C3-C4-C5-C6 -49°; C3-C4-C8-O9 -11°; C4-C8-O10-C11 -44°; C8-O10-C11-C12 166°", "delta_e_ev": 0.030}
{"conformer": "5", "shape": "C1-C2-C3-C4 -179°; C3-C4-C5-C6 135°; C3-C4-C8-O9 -11°; C4-C8-O10-C11 -171°; C8-O10-C11-C12 42°", "delta_e_ev": 0.031}

C=C/C=C(/C(C)=O)C(=O)P(C)C

{"conformer": "1", "shape": "C1-C2-C3-C4 180°; C3-C4-C5-C6 5°; C3-C4-C8-O9 -89°; C4-C8-P10-C11 147°", "delta_e_ev": 0.000}
{"conformer": "2", "shape": "C1-C2-C3-C4 179°; C3-C4-C5-C6 -178°; C3-C4-C8-O9 119°; C4-C8-P10-C11 -49°", "delta_e_ev": 0.012}
{"conformer": "3", "shape": "C1-C2-C3-C4 -178°; C3-C4-C5-C6 168°; C3-C4-C8-O9 -83°; C4-C8-P10-C11 -160°", "delta_e_ev": 0.044}

C=C/C=C(\C(C)=O)C(=O)P(C)C

{"conformer": "1", "shape": "C1-C2-C3-C4 -180°; C3-C4-C5-C6 -142°; C3-C4-C8-O9 -155°; C4-C8-P10-C11 68°", "delta_e_ev": 0.000}
{"conformer": "2", "shape": "C1-C2-C3-C4 -179°; C3-C4-C5-C6 132°; C3-C4-C8-O9 -161°; C4-C8-P10-C11 68°", "delta_e_ev": 0.014}
{"conformer": "3", "shape": "C1-C2-C3-C4 -179°; C3-C4-C5-C6 112°; C3-C4-C8-O9 -27°; C4-C8-P10-C11 -64°", "delta_e_ev": 0.076}